# Computed conformers (gas phase, atoms numbered as in the SMILES, hydrogens last, from a machine-learned potential, ±0.1 kcal/mol)

## COC(=O)c1ccc(Oc2ccnnc2)o1

conformer: shape | energy above the lowest (kcal/mol)
- 1: C1-O2-C3-O4 0°; O2-C3-C5-C6 178°; C7-C8-O9-C10 -114°; C8-O9-C10-C11 5° | 0.00
- 2: C1-O2-C3-O4 0°; O2-C3-C5-C6 -3°; C7-C8-O9-C10 -117°; C8-O9-C10-C11 4° | 0.18
- 3: C1-O2-C3-O4 0°; O2-C3-C5-C6 179°; C7-C8-O9-C10 -115°; C8-O9-C10-C11 -171° | 0.43
- 4: C1-O2-C3-O4 0°; O2-C3-C5-C6 1°; C7-C8-O9-C10 114°; C8-O9-C10-C11 171° | 0.69
- 5: C1-O2-C3-O4 0°; O2-C3-C5-C6 -180°; C7-C8-O9-C10 -38°; C8-O9-C10-C11 152° | 1.52

## O=C(Nc1ccncc1)Nc1ccco1

- 1: O1-C2-N3-C4 1°; C2-N3-C4-C5 179°; O1-C2-N10-C11 -167°; C2-N10-C11-C12 -88° | 0.00
- 2: O1-C2-N3-C4 0°; C2-N3-C4-C5 -180°; O1-C2-N10-C11 180°; C2-N10-C11-C12 -180° | 1.43
- 3: O1-C2-N3-C4 0°; C2-N3-C4-C5 1°; O1-C2-N10-C11 0°; C2-N10-C11-C12 0° | 1.83
- 4: O1-C2-N3-C4 173°; C2-N3-C4-C5 146°; O1-C2-N10-C11 0°; C2-N10-C11-C12 -1° | 2.68
- 5: O1-C2-N3-C4 -152°; C2-N3-C4-C5 19°; O1-C2-N10-C11 -149°; C2-N10-C11-C12 35° | 4.13

## O=CCOC(=O)/C=C/c1ccc(F)cc1

- 1: O1-C2-C3-O4 177°; C2-C3-O4-C5 -69°; C3-O4-C5-O6 2°; O4-C5-C7-C8 179°; C7-C8-C9-C10 -2° | 0.00
- 2: O1-C2-C3-O4 -2°; C2-C3-O4-C5 -75°; C3-O4-C5-O6 -5°; O4-C5-C7-C8 179°; C7-C8-C9-C10 -1° | 0.08
- 3: O1-C2-C3-O4 -2°; C2-C3-O4-C5 -75°; C3-O4-C5-O6 -6°; O4-C5-C7-C8 -5°; C7-C8-C9-C10 -5° | 0.77
- 4: O1-C2-C3-O4 1°; C2-C3-O4-C5 -179°; C3-O4-C5-O6 0°; O4-C5-C7-C8 -180°; C7-C8-C9-C10 180° | 1.55

## O=CCOC(=O)/C=C\c1ccc(F)cc1

- 1: O1-C2-C3-O4 -2°; C2-C3-O4-C5 -75°; C3-O4-C5-O6 -5°; O4-C5-C7-C8 -25°; C7-C8-C9-C10 145° | 0.00
- 2: O1-C2-C3-O4 -176°; C2-C3-O4-C5 69°; C3-O4-C5-O6 -2°; O4-C5-C7-C8 178°; C7-C8-C9-C10 2° | 0.24
- 3: O1-C2-C3-O4 0°; C2-C3-O4-C5 -75°; C3-O4-C5-O6 -5°; O4-C5-C7-C8 -179°; C7-C8-C9-C10 31° | 0.28
- 4: O1-C2-C3-O4 0°; C2-C3-O4-C5 74°; C3-O4-C5-O6 6°; O4-C5-C7-C8 175°; C7-C8-C9-C10 -180° | 0.33
- 5: O1-C2-C3-O4 -1°; C2-C3-O4-C5 -76°; C3-O4-C5-O6 -2°; O4-C5-C7-C8 41°; C7-C8-C9-C10 -144° | 1.75